Geometry (calculated, gas phase, Å, at the energy minimum)

**O=C1C[C@@H](Br)CCN1[N+](=O)[O-], C5H7BrN2O3**

18
C5H7BrN2O3
O 1.3020 1.9498 1.0518
H 0.8995 -0.7159 -2.5059
C 0.6581 1.1801 0.3954
O -1.1671 -0.0732 2.9263
N -0.8992 0.8640 2.1970
H -1.8241 -1.0713 0.7839
H -1.3542 -0.4828 -1.5284
N -0.5105 0.5302 0.8676
C -0.7940 -0.8672 0.5078
C 0.7614 -0.5731 -1.4389
Br 2.1723 -1.6585 -0.6228
C 0.9631 0.8783 -1.0562
C -0.5997 -1.0557 -0.9833
O -0.9732 2.0392 2.4544
H 1.9767 1.2176 -1.2465
H -0.7371 -2.1085 -1.2228
H -0.1509 -1.5403 1.0730
H 0.2767 1.4873 -1.6524

Rotational constants (GHz): 1.577, 0.492, 0.462

**C=C[C@@]12CSCN[C@@]1(Cl)[C@@H](CN)CC[C@H](C(N)=O)C2, C13H22ClN3OS**

41
C13H22ClN3OS
H -1.1040 3.0002 0.8966
H -1.4595 -0.4054 1.6221
H 0.7622 -3.8181 -0.1081
C -0.8993 1.8110 -0.8580
N -0.1631 -2.1786 3.2728
H -2.1264 1.5784 0.8772
C -0.1019 1.2029 1.5074
H -1.7110 -0.1589 -1.1579
C -1.1221 1.9376 0.6430
N -1.7365 3.3298 -2.5690
H 3.0998 1.6404 -1.6394
H 0.0122 2.3501 -1.1162
H 2.3427 0.0853 0.0424
H 1.0382 -2.3747 1.7696
H -0.4044 -0.1064 3.7346
H -0.0341 -2.3902 4.2522
H -0.7840 3.5705 -2.7592
H 1.5595 1.3848 -2.6220
C 2.1371 1.1594 -1.7334
H 2.4506 -3.6094 0.4037
C 0.1351 -1.2003 0.4548
C -0.7860 0.3733 -1.3807
H 1.1693 -0.5865 3.1120
H -1.1155 -2.4176 3.0266
N 1.2243 -1.9986 0.8402
C 0.4101 -0.4840 -0.9052
C 1.7072 0.3075 -0.8035
C -0.3743 -0.3042 1.6281
Cl -1.4046 -2.3633 0.1375
H 0.9157 1.4094 1.1774
H 0.8761 -1.0246 -2.9327
S 2.0808 -2.5894 -1.6764
H -0.2451 -2.1522 -2.1500
H -0.7274 0.4297 -2.4716
O -3.2290 2.1812 -1.3284
C 0.0950 -0.7601 3.0141
H -0.1779 1.6128 2.5169
H -2.4725 3.7593 -3.0991
C 0.6463 -1.5454 -2.0042
C -2.0713 2.4518 -1.5850
C 1.5880 -3.1076 -0.0292

Rotational constants (GHz): 0.439, 0.267, 0.216

**C=C[C@@]12CSCN[C@@]1(Cl)[C@H](CN)CC[C@@H](C(N)=O)C2, C13H22ClN3OS**

41
C13H22ClN3OS
H 3.6736 0.9021 2.3369
H -2.5818 -3.2368 -2.1404
H -0.4698 -0.4497 3.2605
C 3.1256 0.3306 1.5924
N 1.7375 0.6941 1.6679
C 0.2950 1.9672 -2.1572
Cl 0.7571 -1.8593 1.3607
C 1.0772 0.0961 -0.6100
H -1.9416 -1.1097 1.1755
C -2.0121 -0.1355 -0.7351
C 2.5676 -0.2721 -0.8667
C -1.8596 -0.0949 0.7760
H -1.8767 0.5900 3.0961
H 0.2800 3.0257 -2.3775
H -1.2649 -2.1176 -0.7858
H -1.8085 0.8376 -1.1779
H 1.3501 2.2607 -0.3822
H -0.6145 1.6192 1.0550
H 0.8715 -1.8642 -1.4274
O -1.5249 -0.7204 -3.7145
C -1.7153 -1.4728 -2.7758
H -0.1795 1.4474 4.6159
C -1.1473 -1.2134 -1.3885
H -0.4011 2.4774 3.3775
C -0.6161 0.5690 1.3690
H -0.1874 1.3094 -2.8687
H -2.7091 0.4622 1.1769
C -0.8038 0.5230 2.8984
C 0.3502 -0.9117 -1.5198
H 0.5293 -0.5631 -2.5368
H 2.7510 -0.1783 -1.9361
N -2.5113 -2.5691 -2.8828
H 1.4231 0.9981 2.5842
H 2.7270 -1.3120 -0.5782
H -3.0581 -0.3674 -0.9513
N -0.0527 1.5584 3.6191
S 3.8024 0.7314 -0.0278
C 0.7646 0.0312 0.9216
C 0.8867 1.5376 -1.0420
H -2.9108 -2.7829 -3.7781
H 3.2772 -0.7373 1.7769

Rotational constants (GHz): 0.445, 0.264, 0.216